**Computed isomers (isolated molecules, 298.15 K)**

C12H18ClN3O3 (±0.3 kcal/mol):

isomer	enthalpy above the lowest of these (kcal/mol)
C#C[C@]1(Cl)CN[C@H]2C[C@](O)([C@H](N)NC(C)=O)OC[C@@H]21	4.9
C#C[C@]1(Cl)CN[C@H]2C[C@@](O)([C@H](N)NC(C)=O)OC[C@H]21	2.5
C#C[C@]1(Cl)CN[C@H]2C[C@@](O)([C@@H](N)NC(C)=O)OC[C@@H]21	1.6
C#C[C@]1(Cl)CN[C@H]2C[C@](O)([C@H](N)NC(C)=O)OC[C@H]21	0.0

C9H16OS (±0.2 kcal/mol):

isomer	enthalpy above the lowest of these (kcal/mol)
CS[C@H]1CCC[C@H](C(C)=O)C1	0.2
CS[C@H]1CCC[C@@H](C(C)=O)C1	0.0

C7H10O2S (±0.5 kcal/mol):

isomer	enthalpy above the lowest of these (kcal/mol)
CC#C/C=C(/O)C[S@](C)=O	32.8
C#C[C@H](O)CC(=O)CSC	23.5
O=C(/C=C/[C@H](O)S)C1CC1	11.8
C=C(C)C(=O)/C=C\[C@H](O)S	4.9
C=C(C)[C@H](O)/C=C/C(=O)S	0.0

C7H13NO (±0.19 kcal/mol):

isomer	enthalpy above the lowest of these (kcal/mol)
CC(=O)C/N=C\C(C)C	3.1
CC(=O)C/N=C/C(C)C	0.0